# Conformers (computed, gas phase, atoms numbered as in the SMILES, hydrogens last, ±0.4 kJ/mol)

## O=C(Nc1cc(Cl)c2[nH]cc(Br)c2c1)O[C@H]1C[C@H](CO)SN1

conformer	shape	relative energy (kJ/mol)
1	O1-C2-N3-C4 -3°; C2-N3-C4-C5 -176°; O1-C2-O15-C16 -11°; C2-O15-C16-C17 164°; C17-C18-C19-O20 -175°	0.00
2	O1-C2-N3-C4 1°; C2-N3-C4-C5 178°; O1-C2-O15-C16 0°; C2-O15-C16-C17 81°; C17-C18-C19-O20 -61°	1.88
3	O1-C2-N3-C4 -1°; C2-N3-C4-C5 -1°; O1-C2-O15-C16 -6°; C2-O15-C16-C17 -65°; C17-C18-C19-O20 -53°; hydrogen bond N22-H···O1 2.14 Å	3.81
4	O1-C2-N3-C4 -5°; C2-N3-C4-C5 19°; O1-C2-O15-C16 -6°; C2-O15-C16-C17 167°; C17-C18-C19-O20 -63°	5.10
5	O1-C2-N3-C4 -1°; C2-N3-C4-C5 -3°; O1-C2-O15-C16 2°; C2-O15-C16-C17 81°; C17-C18-C19-O20 63°	10.39

## O=C(Nc1cc(Cl)c2[nH]cc(Br)c2c1)O[C@H]1C[C@@H](CO)SN1

conformer	shape	relative energy (kJ/mol)
1	O1-C2-N3-C4 3°; C2-N3-C4-C5 -12°; O1-C2-O15-C16 3°; C2-O15-C16-C17 177°; C17-C18-C19-O20 53°; hydrogen bond N22-H···O1 2.29 Å	0.00
2	O1-C2-N3-C4 -1°; C2-N3-C4-C5 -8°; O1-C2-O15-C16 0°; C2-O15-C16-C17 77°; C17-C18-C19-O20 62°	1.10
3	O1-C2-N3-C4 1°; C2-N3-C4-C5 173°; O1-C2-O15-C16 1°; C2-O15-C16-C17 177°; C17-C18-C19-O20 -63°	6.19
4	O1-C2-N3-C4 -5°; C2-N3-C4-C5 19°; O1-C2-O15-C16 -7°; C2-O15-C16-C17 166°; C17-C18-C19-O20 -64°	7.67
5	O1-C2-N3-C4 1°; C2-N3-C4-C5 -5°; O1-C2-O15-C16 -2°; C2-O15-C16-C17 80°; C17-C18-C19-O20 -173°	14.88

## O=C(Nc1cc(F)c(OC(F)(F)F)nn1)c1nn[nH]n1

conformer	shape	relative energy (kJ/mol)
1	O1-C2-N3-C4 0°; C2-N3-C4-C5 0°; C6-C8-O9-C10 180°; C8-O9-C10-F11 -62°; O1-C2-C16-N17 180°	0.00
2	O1-C2-N3-C4 0°; C2-N3-C4-C5 0°; C6-C8-O9-C10 -179°; C8-O9-C10-F11 -62°; O1-C2-C16-N17 0°	5.82
3	O1-C2-N3-C4 0°; C2-N3-C4-C5 0°; C6-C8-O9-C10 -1°; C8-O9-C10-F11 62°; O1-C2-C16-N17 -180°	17.66

## O=C(Nc1cc(O)cc(Cl)c1)Nc1cc(CO)nc2cnnnc12

conformer	shape	relative energy (kJ/mol)
1	O1-C2-N3-C4 2°; C2-N3-C4-C5 -6°; C5-C6-O7-H27 0°; O1-C2-N12-C13 -2°; C2-N12-C13-C14 1°; hydrogen bond O17-H···N18 2.00 Å	0.00
2	O1-C2-N3-C4 -173°; C2-N3-C4-C5 -51°; C5-C6-O7-H27 15°; O1-C2-N12-C13 -10°; C2-N12-C13-C14 15°; hydrogen bond O17-H···N18 2.01 Å	1.69
3	O1-C2-N3-C4 -2°; C2-N3-C4-C5 -171°; C5-C6-O7-H27 180°; O1-C2-N12-C13 3°; C2-N12-C13-C14 -1°; hydrogen bond O17-H···N18 2.01 Å	2.29
4	O1-C2-N3-C4 -1°; C2-N3-C4-C5 176°; C5-C6-O7-H27 180°; O1-C2-N12-C13 -1°; C2-N12-C13-C14 -5°	12.29
5	O1-C2-N3-C4 2°; C2-N3-C4-C5 177°; C5-C6-O7-H27 0°; O1-C2-N12-C13 -2°; C2-N12-C13-C14 4°	15.73